**Conformers, calculated (isolated molecules, atoms numbered as in the SMILES, hydrogens last, from a machine-learned potential, ±0.004 eV)**

**CC(C)C/C=C\c1cccc(C(F)(F)F)c1**

conformer,shape,relative energy (eV)
1,C1-C2-C4-C5 -64°; C2-C4-C5-C6 -105°; C5-C6-C7-C8 -143°; C10-C11-C12-F13 -104°,0.000
2,C1-C2-C4-C5 172°; C2-C4-C5-C6 135°; C5-C6-C7-C8 -142°; C10-C11-C12-F13 -27°,0.002
3,C1-C2-C4-C5 175°; C2-C4-C5-C6 -107°; C5-C6-C7-C8 41°; C10-C11-C12-F13 -96°,0.020
4,C1-C2-C4-C5 62°; C2-C4-C5-C6 107°; C5-C6-C7-C8 -39°; C10-C11-C12-F13 25°,0.021
5,C1-C2-C4-C5 65°; C2-C4-C5-C6 -119°; C5-C6-C7-C8 -92°; C10-C11-C12-F13 -95°,0.055

**CC/N=C/CO**

conformer,shape,relative energy (eV)
1,C1-C2-N3-C4 120°; N3-C4-C5-O6 0°; C4-C5-O6-H15 0°; hydrogen bond O6-H···N3 2.03 Å,0.000
2,C1-C2-N3-C4 -179°; N3-C4-C5-O6 0°; C4-C5-O6-H15 0°; hydrogen bond O6-H···N3 2.02 Å,0.078
3,C1-C2-N3-C4 -122°; N3-C4-C5-O6 -123°; C4-C5-O6-H15 67°,0.144
4,C1-C2-N3-C4 118°; N3-C4-C5-O6 -123°; C4-C5-O6-H15 67°,0.145

15
CC/N=C/CO conformer 1, 0.000 eV
C -1.8966 1.3195 -0.0970
C -0.7988 0.7202 -0.9579
N 0.3072 0.2850 -0.1225
C 0.6267 -0.9390 -0.1370
C 1.7513 -1.4207 0.7267
O 2.3161 -0.3831 1.4794
H -2.7084 1.6935 -0.7188
H -2.3002 0.5710 0.5831
H -1.5044 2.1422 0.4972
H -0.4134 1.4770 -1.6416
H -1.1910 -0.1085 -1.5590
H 0.1121 -1.6772 -0.7605
H 2.5102 -1.8825 0.0862
H 1.3708 -2.2063 1.3878
H 1.8184 0.4091 1.2339

15
CC/N=C/CO conformer 2, 0.078 eV
C -1.5287 -0.7219 1.7351
C -1.1728 0.2888 0.6647
N 0.0739 -0.0908 -0.0008
C 0.5229 0.6692 -0.9070
C 1.7967 0.3039 -1.6056
O 2.3293 -0.8986 -1.1251
H -0.7380 -0.7794 2.4807
H -1.6517 -1.7103 1.2966
H -2.4565 -0.4461 2.2342
H -1.9709 0.3482 -0.0785
H -1.0597 1.2822 1.1047
H 0.0254 1.5949 -1.2138
H 2.5150 1.1198 -1.4702
H 1.5988 0.2294 -2.6801
H 1.7164 -1.1893 -0.4347

15
CC/N=C/CO conformer 3, 0.144 eV
C -0.6513 1.8398 -1.3563
C -0.0991 1.5368 0.0256
N 0.6066 0.2657 0.0101
C 0.1985 -0.6354 0.8029
C 0.8449 -1.9856 0.8418
O -0.1038 -3.0124 0.5861
H -1.1407 2.8123 -1.3676
H 0.1509 1.8423 -2.0911
H -1.3798 1.0854 -1.6499
H -0.9034 1.5410 0.7713
H 0.6225 2.3049 0.3060
H -0.6568 -0.4842 1.4723
H 1.2319 -2.1863 1.8399
H 1.6729 -2.0044 0.1324
H -0.3934 -2.9201 -0.3236

15
CC/N=C/CO conformer 4, 0.145 eV
C 0.8752 2.1068 0.9574
C -0.3625 1.2724 0.6758
N -0.0893 0.3232 -0.3911
C -0.1804 -0.9095 -0.1102
C 0.0829 -1.9620 -1.1428
O -1.0421 -2.8167 -1.2973
H 1.2234 2.5840 0.0436
H 1.6797 1.4817 1.3420
H 0.6564 2.8785 1.6937
H -0.7002 0.7665 1.5885
H -1.1685 1.9221 0.3328
H -0.4843 -1.2636 0.8822
H 0.8986 -2.6077 -0.8199
H 0.3645 -1.4793 -2.0790
H -1.7533 -2.2962 -1.6759

**CC/N=C\CO**

conformer,shape,relative energy (eV)
1,C1-C2-N3-C4 -144°; N3-C4-C5-O6 177°; C4-C5-O6-H15 -68°,0.000
2,C1-C2-N3-C4 -104°; N3-C4-C5-O6 177°; C4-C5-O6-H15 68°,0.002
3,C1-C2-N3-C4 110°; N3-C4-C5-O6 -60°; C4-C5-O6-H15 -58°,0.034
4,C1-C2-N3-C4 -141°; N3-C4-C5-O6 -57°; C4-C5-O6-H15 -58°,0.041

15
CC/N=C\CO conformer 1, 0.000 eV
C 0.9417 -0.1968 -2.2414
C 0.4338 -0.6527 -0.8864
N -0.8764 -0.0696 -0.6278
C -1.1728 0.2741 0.5571
C -0.3199 0.1754 1.8018
O -0.9774 0.7242 2.9281
H 0.2246 -0.4563 -3.0171
H 1.0766 0.8837 -2.2543
H 1.8971 -0.6656 -2.4729
H 1.1688 -0.4165 -0.1109
H 0.3062 -1.7376 -0.8883
H -2.1676 0.6855 0.7266
H -0.1314 -0.8705 2.0420
H 0.6514 0.6511 1.6398
H -1.0546 1.6716 2.8036

15
CC/N=C\CO conformer 2, 0.002 eV
C 0.5905 -1.8114 -1.0721
C -0.2989 -1.3167 0.0586
N -1.1584 -0.2493 -0.4364
C -0.8745 0.9481 -0.1283
C 0.2562 1.4485 0.7452
O 0.2842 2.8621 0.7982
H 1.1968 -2.6536 -0.7430
H 1.2568 -1.0189 -1.4117
H -0.0183 -2.1259 -1.9172
H -0.9494 -2.1263 0.3879
H 0.3144 -1.0182 0.9138
H -1.5055 1.7360 -0.5392
H 0.1846 1.0158 1.7471
H 1.2154 1.1445 0.3283
H -0.4939 3.1653 1.2687

15
CC/N=C\CO conformer 3, 0.034 eV
C -1.8209 0.4048 0.7911
C -1.1343 0.0572 -0.5201
N -0.0929 1.0370 -0.7963
C 1.1287 0.6946 -0.7225
C 1.6837 -0.6688 -0.3599
O 1.2909 -1.1059 0.9343
H -2.6704 -0.2547 0.9607
H -1.1266 0.2890 1.6212
H -2.1739 1.4340 0.7725
H -0.7659 -0.9695 -0.4811
H -1.8541 0.1355 -1.3354
H 1.8607 1.4718 -0.9367
H 2.7719 -0.6457 -0.4485
H 1.3132 -1.4239 -1.0513
H 1.5900 -0.4551 1.5722

15
CC/N=C\CO conformer 4, 0.041 eV
C 0.0432 2.0239 -1.2005
C 0.4197 0.8790 -0.2778
N 0.2601 -0.3842 -0.9864
C -0.2024 -1.3966 -0.3740
C -0.6055 -1.4842 1.0838
O 0.4436 -1.1448 1.9787
H 0.2123 2.9814 -0.7097
H -1.0079 1.9628 -1.4793
H 0.6365 1.9858 -2.1120
H 1.4724 0.9575 -0.0009
H -0.1530 0.9245 0.6514
H -0.3104 -2.3075 -0.9607
H -1.4118 -0.7816 1.2935
H -0.9823 -2.4886 1.2890
H 1.1855 -1.7273 1.8050

**CCC(C)(O)O**

conformer,shape,relative energy (eV)
1,C1-C2-C3-C4 177°; C2-C3-O5-H15 -180°; C2-C3-O6-H16 -59°,0.000
2,C1-C2-C3-C4 -60°; C2-C3-O5-H15 180°; C2-C3-O6-H16 -57°,0.003
3,C1-C2-C3-C4 -59°; C2-C3-O5-H15 59°; C2-C3-O6-H16 179°,0.005
4,C1-C2-C3-C4 180°; C2-C3-O5-H15 -167°; C2-C3-O6-H16 171°,0.123

16
CCC(C)(O)O conformer 1, 0.000 eV
C 1.2552 1.5457 0.1706
C 0.5236 0.3390 0.7398
C -0.3850 -0.3577 -0.2639
C -1.0433 -1.5869 0.3243
O -1.3483 0.6004 -0.6542
O 0.3260 -0.8096 -1.3973
H 1.9509 1.2581 -0.6189
H 1.8430 2.0330 0.9462
H 0.5531 2.2720 -0.2324
H -0.0946 0.6451 1.5841
H 1.2381 -0.3993 1.1043
H -1.6302 -1.3113 1.1970
H -0.2905 -2.3180 0.6097
H -1.6984 -2.0424 -0.4177
H -1.9314 0.1721 -1.2864
H 0.7317 -0.0400 -1.8052

16
CCC(C)(O)O conformer 2, 0.003 eV
C 0.0051 -1.1660 -1.4481
C 0.6051 -0.8669 -0.0828
C -0.0805 0.2616 0.6734
C -0.0399 1.5928 -0.0476
O -1.4107 -0.1636 0.8897
O 0.5585 0.4828 1.9137
H -1.0560 -1.3888 -1.3609
H 0.4995 -2.0237 -1.9013
H 0.1227 -0.3228 -2.1275
H 1.6598 -0.6051 -0.1723
H 0.5423 -1.7570 0.5483
H -0.6052 1.5367 -0.9735
H 0.9878 1.8755 -0.2661
H -0.4774 2.3602 0.5900
H -1.8572 0.5359 1.3742
H 0.5463 -0.3515 2.3907

16
CCC(C)(O)O conformer 3, 0.005 eV
C 0.1106 1.3542 1.2620
C 0.7987 0.1223 0.6962
C 0.1510 -0.4226 -0.5685
C -1.3005 -0.8146 -0.3903
O 0.1664 0.5301 -1.6124
O 0.9381 -1.5386 -0.9300
H 0.0158 2.1281 0.5022
H 0.6832 1.7610 2.0934
H -0.8866 1.1213 1.6321
H 0.8229 -0.6815 1.4322
H 1.8383 0.3486 0.4476
H -1.9110 0.0572 -0.1700
H -1.3930 -1.5371 0.4175
H -1.6695 -1.2611 -1.3131
H 1.0877 0.7501 -1.7768
H 0.5479 -1.9174 -1.7222

16
CCC(C)(O)O conformer 4, 0.123 eV
C -0.2600 2.0605 -0.2186
C 0.0151 0.6733 -0.7774
C 0.0154 -0.4114 0.2849
C 0.2919 -1.7854 -0.2991
O 1.0220 -0.0669 1.2159
O -1.2625 -0.3863 0.8881
H -0.2445 2.7996 -1.0182
H -1.2351 2.0946 0.2617
H 0.4921 2.3347 0.5174
H 0.9878 0.6472 -1.2694
H -0.7383 0.4051 -1.5185
H -0.4736 -2.0488 -1.0256
H 0.2854 -2.5387 0.4935
H 1.2675 -1.8035 -0.7801
H 1.1847 -0.8212 1.7863
H -1.3479 -1.1528 1.4593

**CC#C[C@H](C=O)/C=C/CC(C)=O**

conformer,shape,relative energy (eV)
1,C3-C4-C5-O6 136°; C3-C4-C7-C8 11°; C7-C8-C9-C10 -125°; C8-C9-C10-C11 172°,0.000
2,C3-C4-C5-O6 -132°; C3-C4-C7-C8 1°; C7-C8-C9-C10 -109°; C8-C9-C10-C11 81°,0.009
3,C3-C4-C5-O6 -133°; C3-C4-C7-C8 -1°; C7-C8-C9-C10 -111°; C8-C9-C10-C11 80°,0.009
4,C3-C4-C5-O6 -133°; C3-C4-C7-C8 -126°; C7-C8-C9-C10 109°; C8-C9-C10-C11 -79°,0.028
5,C3-C4-C5-O6 -140°; C3-C4-C7-C8 -6°; C7-C8-C9-C10 128°; C8-C9-C10-C11 -169°,0.029

**COc1nc(S)nc2scnc12**

conformer,shape,relative energy (eV)
1,C1-O2-C3-N4 0°; N4-C5-S6-H16 -180°,0.000
2,C1-O2-C3-N4 1°; N4-C5-S6-H16 0°,0.018
3,C1-O2-C3-N4 180°; N4-C5-S6-H16 0°,0.176
4,C1-O2-C3-N4 179°; N4-C5-S6-H16 180°,0.177

17
COc1nc(S)nc2scnc12 conformer 1, 0.000 eV
C 1.6828 -0.9303 2.2156
O 0.7672 0.0785 1.7726
C 0.2930 -0.0584 0.5452
N 0.6603 -1.0750 -0.2081
C 0.1408 -1.1570 -1.4495
S 0.7140 -2.5511 -2.3467
N -0.7138 -0.3315 -2.0294
C -1.0666 0.6915 -1.2384
S -2.1585 1.9582 -1.6726
C -1.9067 2.6477 -0.0939
N -1.0982 2.0244 0.7021
C -0.6135 0.9078 0.0599
H 1.2047 -1.9061 2.2070
H 2.5593 -0.9555 1.5737
H 1.9504 -0.6400 3.2246
H 0.0026 -2.2615 -3.4410
H -2.4179 3.5582 0.1790

17
COc1nc(S)nc2scnc12 conformer 2, 0.018 eV
C -2.7672 0.3688 -0.0594
O -1.5919 0.3767 0.7574
C -0.4497 0.1003 0.1489
N -0.4207 -0.1515 -1.1453
C 0.7774 -0.4271 -1.7003
S 0.8121 -0.7560 -3.4239
N 1.9555 -0.4833 -1.1039
C 1.8915 -0.2243 0.2080
S 3.2352 -0.2159 1.2946
C 2.1295 0.1897 2.5772
N 0.8793 0.3139 2.2650
C 0.7325 0.0793 0.9169
H -2.6861 1.1097 -0.8501
H -2.9146 -0.6129 -0.5015
H -3.5786 0.6130 0.6160
H -0.5064 -0.6053 -3.5804
H 2.5022 0.3252 3.5809

17
COc1nc(S)nc2scnc12 conformer 3, 0.176 eV
C -2.2079 -0.8742 -1.1484
O -1.1189 -0.0587 -1.5925
C -0.1155 0.2226 -0.7717
N 0.8173 0.9850 -1.3217
C 1.8773 1.3318 -0.5854
S 3.0942 2.3460 -1.3395
N 2.1375 1.0033 0.6761
C 1.1883 0.2396 1.2095
S 1.2132 -0.3569 2.8324
C -0.3083 -1.1340 2.5199
N -0.8163 -0.9885 1.3392
C 0.0235 -0.2048 0.5684
H -1.8598 -1.8619 -0.8613
H -2.8679 -0.9376 -2.0059
H -2.7182 -0.4145 -0.3075
H 2.4497 2.4120 -2.5084
H -0.7884 -1.7092 3.2966

17
COc1nc(S)nc2scnc12 conformer 4, 0.177 eV
C 1.5784 0.9912 -2.0310
O 0.5103 1.5737 -1.2774
C -0.1004 0.8723 -0.3318
N -1.0565 1.5424 0.2902
C -1.7397 0.9346 1.2643
S -2.9706 1.9465 1.9966
N -1.5870 -0.3063 1.7170
C -0.6211 -0.9631 1.0778
S -0.1630 -2.5949 1.4204
C 1.0355 -2.4715 0.1697
N 1.1175 -1.3459 -0.4620
C 0.1778 -0.4635 0.0407
H 2.3976 0.7015 -1.3797
H 1.2337 0.1222 -2.5834
H 1.8921 1.7750 -2.7108
H -3.3767 1.0006 2.8495
H 1.6722 -3.3147 -0.0503